Computed electron affinities of radicals (isolated molecules, 298.15 K, ±0.5 kcal/mol)

radical: anion; electron affinity (kcal/mol)
NC(=S)[N]c1ccccc1: NC(=S)[N-]c1ccccc1; 65.3
[NH]C(=S)Nc1ccccc1: [NH-]C(=S)Nc1ccccc1; 71.8
NC(=S)[N]c1ccc([N+](=O)[O-])cc1: NC(=S)[N-]c1ccc([N+](=O)[O-])cc1; 79.4
[NH]C(=S)Nc1ccc([N+](=O)[O-])cc1: [NH-]C(=S)Nc1ccc([N+](=O)[O-])cc1; 82.6